Conformers of CC#CCC(=O)C[C@@H](O)C(C)C (calculated, gas phase, atoms numbered as in the SMILES, hydrogens last, from a machine-learned potential, ±0.4 kJ/mol)

| conformer | shape | energy above the lowest (kJ/mol) |
| --- | --- | --- |
| 1 | C3-C4-C5-O6 134°; C4-C5-C7-C8 -179°; C5-C7-C8-O9 57°; C7-C8-O9-H21 -63°; C7-C8-C10-C11 57°; hydrogen bond O9-H···O6 2.07 Å | 0.00 |
| 2 | C3-C4-C5-O6 121°; C4-C5-C7-C8 169°; C5-C7-C8-O9 60°; C7-C8-O9-H21 -60°; C7-C8-C10-C11 56°; hydrogen bond O9-H···O6 2.03 Å | 0.59 |
| 3 | C3-C4-C5-O6 121°; C4-C5-C7-C8 169°; C5-C7-C8-O9 64°; C7-C8-O9-H21 -62°; C7-C8-C10-C11 174°; hydrogen bond O9-H···O6 2.09 Å | 0.75 |
| 4 | C3-C4-C5-O6 -119°; C4-C5-C7-C8 -159°; C5-C7-C8-O9 -64°; C7-C8-O9-H21 58°; C7-C8-C10-C11 54°; hydrogen bond O9-H···O6 2.06 Å | 1.49 |
| 5 | C3-C4-C5-O6 140°; C4-C5-C7-C8 -158°; C5-C7-C8-O9 -65°; C7-C8-O9-H21 58°; C7-C8-C10-C11 50°; hydrogen bond O9-H···O6 2.08 Å | 4.10 |